Reaction thermochemistry, computed (isolated molecules, 298.15 K, machine-learned potential, ±3 kJ/mol)

reaction: type | reaction enthalpy (kJ/mol)
- COC(=O)COCO + methane, C = methyl acetate, COC(C)=O + COCO: exchange of groups with methane | 12.7
- COC(=O)COCO + chlorine, ClCl = COC(=O)COC(O)Cl + hydrogen chloride, Cl: chlorination of a saturated carbon | -142.1
- C=CCOC(C)=O + water, O = CC(=O)OCC(C)O: addition of water to the C=C bond | -60.1
- C=CCOC(C)=O + chlorine, ClCl = C=CC(Cl)OC(C)=O + hydrogen chloride, Cl: chlorination of a saturated carbon | -125.3
- CN(C)Cn1ncnn1 + chlorine, ClCl = CN(C)C(Cl)n1ncnn1 + hydrogen chloride, Cl: chlorination of a saturated carbon | -111.5
- CN(C)Cn1ncnn1 + chlorine, ClCl = CN(C)Cn1nnc(Cl)n1 + hydrogen chloride, Cl: chlorination of the aromatic ring | -106.0
- Nn1cccc1 + nitric acid, O[N+](=O)[O-] = Nn1ccc([N+](=O)[O-])c1 + water, O: nitration of the aromatic ring with nitric acid | -130.6
- Nn1cccc1 + chlorine, ClCl = Nn1cccc1Cl + hydrogen chloride, Cl: chlorination of the aromatic ring | -116.4
- CC=CC(=O)CC(=O)O + methylamine, CN = CC=CC(CC(=O)O)=NC + water, O: imine formation with methylamine | -3.1
- CC=CC(=O)CC(=O)O + hydrogen bromide, Br = CCC(Br)C(=O)CC(=O)O: addition of hydrogen bromide to the C=C bond | -55.7
- CB(C)CBr + ammonia, N = CB(C)CN + hydrogen bromide, Br: exchange of bromine for amino | 34.1
- CB(C)CBr + hydrogen chloride, Cl = CB(C)CCl + hydrogen bromide, Br: exchange of bromine for chlorine | 13.4
- C=CC(COC)N=C=O + hydrogen chloride, Cl = COCC(CCCl)N=C=O: addition of hydrogen chloride to the C=C bond | -67.1
- C=CC(COC)N=C=O + hydrogen bromide, Br = COCC(N=C=O)C(C)Br: addition of hydrogen bromide to the C=C bond | -81.9
- CSC1CC=CC(=O)C1 + water, O = CSC1CC=CC(O)(O)C1: hydration of the carbonyl group | -9.8
- CSC1CC=CC(=O)C1 + hydrogen bromide, Br = CSC1CCC(Br)C(=O)C1: addition of hydrogen bromide to the C=C bond | -51.1